**Conformers, computed (isolated molecules, atoms numbered as in the SMILES, hydrogens last, machine-learned potential, ±0.4 kJ/mol)**

**CS[C@@H]([C@@H]1[C@@H](S)CS[C@H](Cl)[C@@]1(N)NO)[C@@H](O)F**

conformer: shape, relative energy (kJ/mol)
- 1: C1-S2-C3-C4 134°; S2-C3-C4-C5 -164°; C4-C5-S6-H24 66°; C9-C11-N12-H28 158°; C9-C11-N13-O14 48°; C3 on C4 equatorial; S6 on C5 equatorial; Cl10 on C9 equatorial; N12 on C11 axial; N13 on C11 equatorial; hydrogen bond N12-H···O16 2.04 Å, 0.00
- 2: C1-S2-C3-C4 -105°; S2-C3-C4-C5 -146°; C4-C5-S6-H24 -87°; C9-C11-N12-H28 15°; C9-C11-N13-O14 55°; C3 on C4 equatorial; S6 on C5 equatorial; Cl10 on C9 equatorial; N12 on C11 axial; N13 on C11 equatorial; hydrogen bond O16-H···N12 1.94 Å, 19.83
- 3: C1-S2-C3-C4 145°; S2-C3-C4-C5 -109°; C4-C5-S6-H24 50°; C9-C11-N12-H28 64°; C9-C11-N13-O14 66°; C3 on C4 equatorial; S6 on C5 equatorial; Cl10 on C9 equatorial; N12 on C11 axial; N13 on C11 equatorial; hydrogen bond N13-H···O16 1.93 Å, 25.26
- 4: C1-S2-C3-C4 154°; S2-C3-C4-C5 -4°; C4-C5-S6-H24 75°; C9-C11-N12-H28 153°; C9-C11-N13-O14 -173°; C3 on C4 axial; S6 on C5 axial; Cl10 on C9 axial; N12 on C11 equatorial; N13 on C11 axial, 26.01
- 5: C1-S2-C3-C4 146°; S2-C3-C4-C5 15°; C4-C5-S6-H24 -179°; C9-C11-N12-H28 -179°; C9-C11-N13-O14 -56°; C3 on C4 axial; S6 on C5 axial; Cl10 on C9 axial; N12 on C11 equatorial; N13 on C11 axial, 34.21

**CS[C@@H]([C@@H]1[C@H](S)CS[C@H](Cl)[C@@]1(N)NO)[C@@H](O)F**

- 1: C1-S2-C3-C4 134°; S2-C3-C4-C5 -151°; C4-C5-S6-H24 -85°; C9-C11-N12-H28 -176°; C9-C11-N13-O14 45°; C3 on C4 equatorial; S6 on C5 axial; Cl10 on C9 equatorial; N12 on C11 axial; N13 on C11 equatorial; hydrogen bond N12-H···O16 2.04 Å, 0.00
- 2: C1-S2-C3-C4 152°; S2-C3-C4-C5 -13°; C4-C5-S6-H24 76°; C9-C11-N12-H28 50°; C9-C11-N13-O14 62°; C3 on C4 equatorial; S6 on C5 axial; Cl10 on C9 equatorial; N12 on C11 axial; N13 on C11 equatorial, 0.75
- 3: C1-S2-C3-C4 142°; S2-C3-C4-C5 78°; C4-C5-S6-H24 -59°; C9-C11-N12-H28 -180°; C9-C11-N13-O14 70°; C3 on C4 equatorial; S6 on C5 axial; Cl10 on C9 equatorial; N12 on C11 axial; N13 on C11 equatorial, 6.02
- 4: C1-S2-C3-C4 -57°; S2-C3-C4-C5 -47°; C4-C5-S6-H24 89°; C9-C11-N12-H28 46°; C9-C11-N13-O14 -60°; hydrogen bond O16-H···N12 1.82 Å, 9.62
- 5: C1-S2-C3-C4 -108°; S2-C3-C4-C5 -126°; C4-C5-S6-H24 55°; C9-C11-N12-H28 73°; C9-C11-N13-O14 49°; C3 on C4 equatorial; S6 on C5 axial; Cl10 on C9 equatorial; N12 on C11 axial; N13 on C11 equatorial; hydrogen bond O16-H···N12 1.83 Å, 24.60

**O=C(/C=C/CO)Cc1ccc(Cl)cc1**

- 1: O1-C2-C3-C4 4°; C3-C4-C5-O6 4°; C4-C5-O6-H19 65°; O1-C2-C7-C8 112°; C2-C7-C8-C9 113°, 0.00
- 2: O1-C2-C3-C4 0°; C3-C4-C5-O6 1°; C4-C5-O6-H19 -180°; O1-C2-C7-C8 -108°; C2-C7-C8-C9 67°, 1.08
- 3: O1-C2-C3-C4 -1°; C3-C4-C5-O6 -5°; C4-C5-O6-H19 -68°; O1-C2-C7-C8 110°; C2-C7-C8-C9 113°, 1.59
- 4: O1-C2-C3-C4 -175°; C3-C4-C5-O6 -2°; C4-C5-O6-H19 -66°; O1-C2-C7-C8 99°; C2-C7-C8-C9 -50°, 1.85
- 5: O1-C2-C3-C4 176°; C3-C4-C5-O6 -4°; C4-C5-O6-H19 -65°; O1-C2-C7-C8 -103°; C2-C7-C8-C9 -135°, 2.49